Calculated positions (Å), displacements from the relaxed shape (Å), forces (eV/Å, ±0.009) and work on the way back, half of force times distance (eV), distorted molecules. Atoms in the order of the SMILES, hydrogens last

## C=CC[C@H](C)F

Positions:
C1 0.662 1.492 2.051
C2 0.229 0.380 1.562
C3 -0.494 0.243 0.242
C4 0.201 -0.712 -0.694
C5 -0.439 -0.845 -1.981
F6 0.261 -1.992 -0.076
H7 0.560 2.421 1.521
H8 1.159 1.540 3.040
H9 0.386 -0.550 2.171
H10 -0.544 1.187 -0.239
H11 -1.504 -0.137 0.386
H12 1.311 -0.463 -0.782
H13 -0.389 0.123 -2.559
H14 -1.476 -1.144 -1.914
H15 0.065 -1.630 -2.659

Displacements:
C1 -0.023 -0.011 -0.015
C2 0.011 0.022 -0.011
C3 -0.020 0.009 -0.010
C4 -0.031 0.010 -0.003
C5 -0.002 -0.005 0.055
F6 0.020 -0.004 0.018
H7 -0.014 -0.013 -0.002
H8 -0.025 -0.003 0.017
H9 0.044 0.009 0.033
H10 -0.007 -0.026 -0.011
H11 -0.011 -0.001 -0.004
H12 0.031 -0.029 0.019
H13 0.011 0.008 -0.002
H14 0.004 -0.013 -0.001
H15 -0.001 -0.042 -0.014

Forces:
C1 1.311 2.234 1.792
C2 -0.951 -3.284 -0.325
C3 0.524 -0.974 0.886
C4 2.714 -0.423 1.623
C5 0.132 -0.443 -3.722
F6 -0.390 0.338 -0.116
H7 -0.064 0.315 -0.117
H8 -0.346 -0.056 -0.819
H9 -0.308 0.842 -0.851
H10 -0.145 1.009 -0.432
H11 -0.118 0.056 0.097
H12 -1.420 0.081 -0.069
H13 -0.086 -0.903 0.673
H14 -0.272 0.039 0.199
H15 -0.581 1.169 1.181

Work:
C1 0.041
C2 0.040
C3 0.014
C4 0.047
C5 0.101
F6 0.006
H7 0.001
H8 0.003
H9 0.017
H10 0.010
H11 0.000
H12 0.024
H13 0.005
H14 0.001
H15 0.033

Sum of the work: 0.341 eV. Energy above the relaxed shape: 0.344 eV

## CP(C)CC(=S)B(O)O

Positions:
C1 0.972 -1.549 -0.665
P2 1.409 0.160 -1.151
C3 2.361 0.816 0.393
C4 -0.373 1.243 -0.797
C5 -1.002 0.856 0.355
S6 -0.722 1.531 1.680
B7 -2.010 -0.339 0.196
O8 -2.184 -0.972 -0.853
O9 -2.540 -0.776 1.470
H10 1.773 -2.089 -0.637
H11 0.588 -1.455 0.372
H12 0.149 -1.852 -1.192
H13 1.678 0.623 1.244
H14 2.539 1.856 0.375
H15 3.215 0.097 0.410
H16 0.124 2.250 -0.885
H17 -0.783 1.104 -1.780
H18 -3.018 -1.624 -0.752
H19 -2.269 -0.225 2.266

Displacements:
C1 0.023 -0.115 -0.072
P2 0.010 -0.117 -0.060
C3 0.058 0.025 -0.021
C4 -0.154 0.031 0.103
C5 -0.038 -0.005 0.026
S6 0.034 -0.119 -0.069
B7 -0.008 0.006 -0.102
O8 0.122 -0.076 0.053
O9 0.044 0.019 0.038
H10 -0.079 -0.049 0.026
H11 0.018 0.049 -0.056
H12 -0.063 -0.012 0.090
H13 -0.066 0.009 -0.091
H14 -0.017 0.007 0.022
H15 -0.017 -0.124 -0.040
H16 0.060 -0.014 0.032
H17 0.016 0.133 0.011
H18 -0.055 -0.032 0.074
H19 0.018 0.037 0.085

Forces:
C1 -3.285 4.931 3.017
P2 -0.646 2.136 0.611
C3 -1.552 -3.147 -0.642
C4 4.570 1.537 -4.435
C5 -2.162 -2.842 -3.556
S6 1.040 2.825 6.077
B7 0.690 2.174 9.237
O8 -4.476 -5.211 -5.226
O9 0.260 0.762 -0.945
H10 4.515 -3.572 -0.295
H11 0.288 -0.317 -0.184
H12 -1.536 -1.155 -1.814
H13 0.539 -0.045 -0.128
H14 0.673 0.891 -0.410
H15 -0.243 1.084 0.375
H16 -0.533 -0.801 0.758
H17 -0.905 -0.537 -0.130
H18 3.013 1.980 -0.391
H19 -0.247 -0.693 -1.919

Work:
C1 0.430
P2 0.147
C3 0.078
C4 0.556
C5 -0.002
S6 0.360
B7 0.467
O8 0.214
O9 0.005
H10 0.095
H11 0.000
H12 0.026
H13 0.012
H14 0.007
H15 0.073
H16 -0.002
H17 0.044
H18 0.129
H19 0.097

Sum of the work: 2.735 eV. Energy above the relaxed shape: 2.731 eV